**Vibrations (computed, gas phase, harmonic)**

C(=N/[C@@H]1OCCS1)/[C@H]1CN[C@H]2NCCC[C@@H]2C1, C12H21N3OS

Frequencies (harmonic, cm-1): 20, 30, 41, 79, 98, 135, 166, 183, 219, 251, 313, 320, 346, 352, 371, 420, 448, 459, 474, 514, 541, 563, 568, 592, 633, 667, 723, 763, 787, 808, 839, 865, 880, 886, 892, 904, 934, 949, 960, 982, 995, 1017, 1030, 1038, 1053, 1061, 1090, 1106, 1120, 1130, 1142, 1153, 1177, 1183, 1194, 1207, 1221, 1233, 1239, 1250, 1268, 1293, 1302, 1304, 1318, 1330, 1337, 1358, 1366, 1370, 1380, 1388, 1393, 1404, 1412, 1417, 1423, 1469, 1487, 1488, 1494, 1500, 1503, 1506, 1511, 1512, 1705, 2893, 2930, 3012, 3021, 3032, 3039, 3050, 3051, 3060, 3069, 3076, 3078, 3082, 3088, 3092, 3093, 3102, 3131, 3144, 3526, 3554
Zero-point energy: 210.1 kcal/mol
Entropy at 298.15 K (vibrations below 60 cm^-1 counted as 60): 521.9 J/(mol K)
Rotational constants (GHz): 1.172, 0.181, 0.170

C(=N/[C@@H]1Oc2nnsc21)/c1nnc[nH]1, C6H4N6OS

Frequencies (harmonic, cm-1): 24, 67, 100, 116, 173, 192, 253, 282, 412, 472, 507, 523, 546, 558, 628, 650, 665, 689, 711, 769, 788, 810, 860, 867, 975, 980, 1026, 1050, 1075, 1099, 1137, 1176, 1197, 1233, 1270, 1339, 1365, 1401, 1429, 1452, 1515, 1541, 1552, 1752, 3126, 3150, 3280, 3541
Zero-point energy: 71.9 kcal/mol
Entropy at 298.15 K (vibrations below 60 cm^-1 counted as 60): 437.1 J/(mol K)
Rotational constants (GHz): 1.741, 0.335, 0.301

C(=N/C1SCCCS1)/c1nnn[nH]1, C6H9N5S2

Frequencies (harmonic, cm-1): 44, 64, 94, 110, 150, 189, 228, 269, 306, 333, 338, 413, 478, 514, 567, 660, 669, 693, 710, 729, 763, 809, 825, 851, 900, 930, 944, 980, 1004, 1034, 1073, 1076, 1084, 1104, 1137, 1190, 1240, 1248, 1274, 1288, 1319, 1335, 1351, 1374, 1388, 1452, 1460, 1474, 1479, 1548, 1685, 3031, 3039, 3060, 3065, 3091, 3120, 3124, 3153, 3552
Zero-point energy: 103.5 kcal/mol
Entropy at 298.15 K (vibrations below 60 cm^-1 counted as 60): 452.8 J/(mol K)
Rotational constants (GHz): 1.497, 0.365, 0.335

C(=N\C1SCCCS1)/c1nnn[nH]1, C6H9N5S2

Frequencies (harmonic, cm-1): 22, 58, 60, 132, 134, 170, 178, 261, 289, 321, 335, 403, 434, 464, 546, 635, 674, 701, 701, 730, 740, 795, 844, 846, 896, 929, 993, 1000, 1018, 1063, 1070, 1076, 1090, 1113, 1136, 1201, 1224, 1248, 1267, 1285, 1313, 1332, 1334, 1385, 1385, 1461, 1472, 1473, 1478, 1582, 1688, 3031, 3038, 3039, 3069, 3094, 3109, 3112, 3117, 3658
Zero-point energy: 103.3 kcal/mol
Entropy at 298.15 K (vibrations below 60 cm^-1 counted as 60): 462.8 J/(mol K)
Rotational constants (GHz): 1.799, 0.283, 0.266

C(=N/[C@@H]1SCN[C@@H]2OCC[C@H]21)/c1cccnc1, C12H15N3OS

Frequencies (harmonic, cm-1): 27, 48, 61, 72, 104, 137, 146, 194, 234, 270, 321, 342, 357, 392, 409, 424, 466, 514, 541, 554, 618, 638, 671, 682, 722, 736, 786, 817, 851, 860, 866, 926, 934, 945, 958, 966, 995, 1008, 1016, 1023, 1043, 1061, 1070, 1107, 1121, 1142, 1145, 1161, 1200, 1201, 1206, 1212, 1243, 1247, 1267, 1275, 1277, 1299, 1305, 1349, 1369, 1372, 1392, 1410, 1418, 1423, 1455, 1467, 1487, 1503, 1514, 1537, 1615, 1636, 1681, 2844, 2967, 2995, 3047, 3055, 3080, 3100, 3101, 3116, 3132, 3157, 3177, 3181, 3208, 3505
Zero-point energy: 165.1 kcal/mol
Entropy at 298.15 K (vibrations below 60 cm^-1 counted as 60): 508.9 J/(mol K)
Rotational constants (GHz): 0.769, 0.253, 0.226

C(=N/[C@@H]1SCN[C@H]2OCC[C@@H]12)/c1cccnc1, C12H15N3OS

Frequencies (harmonic, cm-1): 30, 52, 64, 81, 102, 148, 166, 202, 220, 272, 285, 365, 393, 404, 429, 453, 485, 505, 554, 619, 628, 648, 652, 688, 723, 735, 761, 788, 812, 849, 874, 904, 932, 952, 959, 962, 968, 990, 1006, 1014, 1042, 1053, 1060, 1064, 1107, 1132, 1143, 1158, 1178, 1200, 1211, 1235, 1245, 1249, 1275, 1276, 1300, 1305, 1316, 1330, 1361, 1367, 1377, 1392, 1409, 1433, 1452, 1489, 1504, 1514, 1515, 1532, 1614, 1636, 1678, 3002, 3033, 3041, 3061, 3064, 3087, 3100, 3115, 3122, 3147, 3157, 3178, 3192, 3211, 3546
Zero-point energy: 165.7 kcal/mol
Entropy at 298.15 K (vibrations below 60 cm^-1 counted as 60): 504.3 J/(mol K)
Rotational constants (GHz): 1.014, 0.226, 0.220